Computed conformers (isolated molecules, atoms numbered as in the SMILES, hydrogens last, ±0.1 kcal/mol)

C#C/N=C\C=C:

conformer: shape, relative energy (kcal/mol)
- 1: N3-C4-C5-C6 180°, 0.00
- 2: N3-C4-C5-C6 -1°, 3.33

C#C/N=C/C=C/Br:

- 1: N3-C4-C5-C6 180°, 0.00
- 2: N3-C4-C5-C6 0°, 2.10

C#C/N=C\C=C/Br:

- 1: N3-C4-C5-C6 -180°, 0.00
- 2: N3-C4-C5-C6 -58°, 5.51

C#C/N=C/C=C\C:

- 1: N3-C4-C5-C6 180°, 0.00
- 2: N3-C4-C5-C6 12°, 2.43

C#C/N=C\C=C/C:

- 1: N3-C4-C5-C6 180°, 0.00
- 2: N3-C4-C5-C6 -52°, 3.49

C#C/N=C\C=C\C:

- 1: N3-C4-C5-C6 -180°, 0.00
- 2: N3-C4-C5-C6 -2°, 3.37